**Calculated geometry (gas phase, Å, at the energy minimum)**

29
C10H15N3O
H 1.3071 -0.7338 -0.4724
C 2.1362 0.5838 3.0912
H -0.9358 -0.7879 -3.4583
C 0.2234 -0.1792 1.9264
C 1.5237 -1.5851 3.1538
H -1.5898 0.7995 1.4281
H 1.7016 -2.5908 3.5096
H -0.1221 -1.5715 -1.0708
N 2.3870 -0.6536 3.5379
C 0.7341 -0.1831 -2.4781
H 0.0265 1.3642 -0.2904
H -2.1932 1.1801 -3.3337
H -2.3586 1.4768 -0.8451
H -2.3574 -0.2241 -1.2991
H 1.3474 -0.9423 -2.9627
C -0.5272 0.4220 -0.3933
C -1.7454 0.6802 -1.2756
O -1.7366 -1.1801 0.9651
C 0.3886 -0.6056 -1.0517
N -0.4299 0.0787 -3.3159
N 0.4542 -1.4132 2.3720
H -0.7921 2.0100 -2.6765
H 1.3263 0.7366 -2.4501
C 1.0581 0.8781 2.2778
C -1.3205 1.0520 -2.6937
C -0.9682 -0.0036 1.0147
H 2.8278 1.3551 3.4036
H 0.8718 1.8841 1.9313
H -1.2368 -1.8475 1.4564

Structure: O[C@@H](c1ccncn1)C1CCNCC1

24
C10H10ClFO2
H -2.1172 1.0128 3.3883
H 1.3548 1.8910 -1.2061
C -0.7639 0.2960 -0.6122
C 3.2477 -0.8830 -1.4684
C 0.9944 -1.4594 -0.9637
C -2.3988 0.5935 1.2928
H -3.8126 0.7469 2.8864
C 0.6478 -0.1099 -0.9456
Cl -2.6463 -1.2695 3.2499
C -0.9858 0.2505 0.8982
O -3.2169 1.0198 0.5050
H -1.9254 1.7815 -0.9468
H 0.2368 -2.2120 -0.7832
H -1.4535 -0.4130 -1.0830
F 4.5118 -1.2589 -1.7268
C 2.9379 0.4637 -1.4653
O -0.9949 1.5981 -1.1122
H -0.3185 0.9707 1.3826
H 2.5816 -2.9012 -1.2490
C 2.2993 -1.8595 -1.2240
H 3.7091 1.1907 -1.6714
C 1.6268 0.8464 -1.2002
C -2.7834 0.4352 2.7515
H -0.7308 -0.7304 1.3030

Structure: O=C(CCl)C[C@@H](O)c1ccc(F)cc1

39
C15H20F3N
H -2.0756 -0.3469 3.3937
C 0.0133 1.6347 1.4638
C 1.9518 -1.7516 -1.1957
H -2.3314 1.3983 0.0509
H 0.0756 1.8479 -3.2282
C -0.2382 0.9135 0.1245
C 0.5278 -3.5205 -0.4593
H -1.4494 -3.4209 -1.2977
H 0.9311 -0.2841 -3.8210
F 1.7355 3.1798 0.8948
C -2.1122 -0.3906 1.2304
N -0.3074 -1.8570 -1.9793
C 1.0268 -0.0013 -2.7703
H -0.2017 1.2631 3.5813
H -0.4492 2.6661 -1.0856
H -1.8931 -0.0332 -0.8731
C -1.8340 0.3047 2.5532
H 0.2678 -0.1453 2.6425
H 2.0303 0.4076 -2.6363
H 1.1910 2.0703 -1.0189
H 0.3661 0.0026 0.1460
H -1.0096 0.6444 -2.5771
C 1.4497 2.0941 1.6296
C 0.1517 1.7513 -1.0997
H -0.5891 2.5486 1.4960
H 0.3335 -4.4147 0.1142
C 1.7695 -2.8994 -0.4384
F 1.7317 2.4275 2.8983
H -3.1670 -0.6581 1.1527
F 2.3295 1.1412 1.2795
C -0.4699 -2.9615 -1.2480
C 0.8878 -1.2535 -1.9484
H 2.5782 -3.2979 0.1580
H -2.4763 1.1864 2.6400
H 2.8995 -1.2318 -1.1970
C -0.3777 0.7381 2.6444
C -1.7091 0.4955 0.0603
H -1.5411 -1.3231 1.1821
C -0.0162 1.0756 -2.4623

Structure: FC(F)(F)[C@@H]1CCCC[C@H]1CCCc1ccccn1